Interaction energies (calculated, isolated molecules, molecules kept rigid in the shapes that they have in contact, zero with the same shapes far apart, machine-learned potential, ±0.1 kcal/mol):

**S=CCCCl and C1CO1, S···C**

{"distance_angstrom": 3.27, "energy_kcal_per_mol": -3.6}
{"distance_angstrom": 3.47, "energy_kcal_per_mol": -5.0}
{"distance_angstrom": 3.67, "energy_kcal_per_mol": -5.3}
{"distance_angstrom": 3.87, "energy_kcal_per_mol": -5.1}
{"distance_angstrom": 4.07, "energy_kcal_per_mol": -4.7}
{"distance_angstrom": 4.37, "energy_kcal_per_mol": -3.9}
{"distance_angstrom": 4.67, "energy_kcal_per_mol": -3.1}
{"distance_angstrom": 5.17, "energy_kcal_per_mol": -2.1}
{"distance_angstrom": 5.67, "energy_kcal_per_mol": -1.4}
{"distance_angstrom": 6.67, "energy_kcal_per_mol": -0.7}
{"distance_angstrom": 7.67, "energy_kcal_per_mol": -0.4}
{"distance_angstrom": 9.67, "energy_kcal_per_mol": -0.1}

**N#CC/C=C/P and CNC, C···N**

{"distance_angstrom": 2.76, "energy_kcal_per_mol": -3.6}
{"distance_angstrom": 2.96, "energy_kcal_per_mol": -5.3}
{"distance_angstrom": 3.16, "energy_kcal_per_mol": -5.7}
{"distance_angstrom": 3.36, "energy_kcal_per_mol": -5.5}
{"distance_angstrom": 3.56, "energy_kcal_per_mol": -5.0}
{"distance_angstrom": 3.86, "energy_kcal_per_mol": -4.1}
{"distance_angstrom": 4.16, "energy_kcal_per_mol": -3.2}
{"distance_angstrom": 4.66, "energy_kcal_per_mol": -2.1}
{"distance_angstrom": 5.16, "energy_kcal_per_mol": -1.4}
{"distance_angstrom": 6.16, "energy_kcal_per_mol": -0.7}
{"distance_angstrom": 7.16, "energy_kcal_per_mol": -0.4}
{"distance_angstrom": 9.16, "energy_kcal_per_mol": -0.1}